# Enthalpies of isomers, calculated (gas phase, 298.15 K)

## C13H20BrN5O3S (±0.3 kcal/mol)

isomer: ΔH relative to the lowest isomer listed (kcal/mol)
- NN(C(=O)[C@@H]1CCCC[C@H]2C[C@@H](O)CCS[C@@]21Br)c1nnon1: 0.0
- NN(C(=O)[C@@H]1CCCC[C@@H]2C[C@@H](O)CCS[C@@]21Br)c1nnon1: 2.3
- NN(C(=O)[C@@H]1CCCC[C@@H]2C[C@H](O)CCS[C@@]21Br)c1nnon1: 3.4
- NN(C(=O)[C@@H]1CCCC[C@@H]2C[C@H](O)CCS[C@]21Br)c1nnon1: 4.6

## C10H16O2 (±0.5 kcal/mol)

- O=C(O)C[C@@H]1C[C@H]2CCC[C@@H]1C2: 0.0
- C=C[C@@H]1CC[C@@H](O)[C@H](C(C)=O)C1: 27.4
- C=C(/C=C/C(C)(C)C)OC(C)=O: 32.7
- COC(=O)[C@@H]1CCC[C@H]1C1CC1: 33.8
- CC(=O)/C=C/[C@@H](C=O)C(C)(C)C: 36.0
- C#CC[C@@H](O)CC(=O)CC(C)C: 57.7
- C=C/C=C(/C(=O)COC)C(C)C: 60.5
- O=C(CC1CC1)[C@@H](O)C1CCC1: 60.8
- C=C[C@@H](OC/C=C\O)C1CCC1: 76.0
- C#C[C@@H]1CC[C@H](OC)[C@@H](OC)C1: 79.0

## C5H12N2O (±0.18 kcal/mol)

- CN(C)C/N=C/CO: 0.0
- CN(C)C/N=C\CO: 4.6

## C9H6F2N4O3 (±0.8 kcal/mol)

- COC(=O)Oc1nc(C(F)F)nc2nccnc12: 0.0
- NC(=O)OC(=O)c1cc(N)c(C#CC(F)F)nn1: 35.7
- CC(=O)NC#CC(F)(F)c1cc(C(=O)O)nnn1: 66.2

## C12H9ClF2O (±0.7 kcal/mol)

- C=C/C=C(\C(=O)c1ccc(Cl)cc1)C(F)F: 0.0
- C=C/C=C(/C(=O)C(F)F)c1ccc(Cl)cc1: 3.1

## C7H6O3 (±0.2 kcal/mol)

- C#C[C@@H]1COC(=O)[C@H]1C=O: 0.0
- C#C[C@@H]1COC(=O)[C@@H]1C=O: 2.4

## C8H15NO3Si (±0.6 kcal/mol)

- C[Si](C)(C)COC(=O)/C=C/C(N)=O: 0.0
- C=CO[C@@H](/C=C/[Si](C)(C)C)[N+](=O)[O-]: 99.4

## C3H7OP (±0.15 kcal/mol)

- C[P@@H][C@H]1CO1: 0.0
- C[P@@H][C@@H]1CO1: 0.0